Reaction energies (computed, gas phase, 298.15 K, from a machine-learned potential, ±0.6 kcal/mol)

reaction	type	ΔH (kcal/mol)	ΔG (kcal/mol)
Cc1cscc1C=O + hydrogen peroxide, OO = Cc1cscc1C(=O)O + water, O	oxidation of the C(=O)-H group with hydrogen peroxide	-87.2	-85.9
CC(=O)ON=CO + methane, C = ethane, CC + O=CON=CO	exchange of groups with methane	8.8	8.0